## Heats of reaction (calculated, gas phase, 298.15 K, machine-learned potential, ±3 kJ/mol)

reaction	type	ΔH (kJ/mol)
C=CC1CCC1B(O)O + hydrogen chloride, Cl -> OB(O)C1CCC1CCCl	addition of hydrogen chloride to the C=C bond	-66.6
C=CC1CCC1B(O)O + methane, C -> ethylene, C=C + CC1CCC1B(O)O	exchange of groups with methane	29.4
OC(Cl)c1ccccc1 -> O=C(Cl)c1ccccc1 + hydrogen, [H][H]	loss of hydrogen from the alcohol	35.2
OC(Cl)c1ccccc1 + nitric acid, O[N+](=O)[O-] -> O=[N+]([O-])c1cccc(C(O)Cl)c1 + water, O	nitration of the aromatic ring with nitric acid	-125.4